## Geometry of C[Si](C)(CF)[C@@H](C[C@@H]1CCN[C@@H]1CN)[C@H]1COC[C@H]1Cl, C14H28ClFN2OSi (calculated, isolated molecules, Å, at the energy minimum)

Rotational constants (GHz): 0.319, 0.239, 0.172

48
C[Si](C)(CF)[C@@H](C[C@@H]1CCN[C@@H]1CN)[C@H]1COC[C@H]1Cl C14H28ClFN2OSi
C -0.696 -1.099 -3.517
Si -1.259 -1.068 -1.732
C -2.740 0.063 -1.622
C -1.842 -2.814 -1.276
F -2.168 -2.859 0.093
C 0.120 -0.556 -0.531
C -0.496 -0.056 0.799
C 0.312 0.967 1.592
C -0.283 1.266 2.968
C 0.454 2.534 3.361
N 0.471 3.300 2.110
C 0.481 2.370 0.959
C -0.593 2.807 -0.031
N -1.900 2.868 0.616
C 1.123 -1.693 -0.313
C 1.750 -2.297 -1.570
O 2.922 -2.991 -1.149
C 3.211 -2.654 0.202
C 2.387 -1.421 0.508
Cl 3.250 0.042 -0.080
H -0.261 -0.136 -3.791
H 0.043 -1.869 -3.733
H -1.554 -1.266 -4.171
H -3.465 -0.228 -2.384
H -2.470 1.104 -1.803
H -3.229 0.012 -0.651
H -2.737 -3.101 -1.833
H -1.086 -3.583 -1.452
H 0.654 0.271 -1.016
H -1.474 0.394 0.627
H -0.677 -0.927 1.436
H 1.324 0.595 1.761
H -0.128 0.452 3.675
H -1.353 1.456 2.877
H 1.461 2.279 3.713
H -0.047 3.098 4.147
H 1.244 3.946 2.073
H 1.439 2.407 0.431
H -0.638 2.100 -0.861
H -0.277 3.771 -0.449
H -1.813 3.502 1.403
H -2.584 3.267 -0.012
H 0.610 -2.498 0.229
H 2.027 -1.513 -2.280
H 1.094 -3.009 -2.069
H 4.280 -2.489 0.308
H 2.901 -3.467 0.867
H 2.210 -1.275 1.569